Calculated positions (Å), displacements from the relaxed shape (Å), forces (kJ/mol/Å, ±0.9) and work on the way back, half of force times distance (kJ/mol), a distorted molecule. Atoms in the order of the SMILES, hydrogens last

# C=Cc1ccc([Si](C)(C)C)[nH]1

26
positions, displacements, forces, work
C -3.275 0.326 2.643 -0.014 0.031 0.011 193.3 1.8 -170.1 2.3
C -2.641 1.391 2.033 0.039 0.025 -0.043 -292.6 -172.1 260.0 13.4
C -1.535 1.338 1.185 0.020 -0.020 0.019 23.8 31.2 -80.0 0.8
C -0.959 2.415 0.584 -0.044 -0.011 0.018 158.5 151.2 -136.1 5.5
C 0.093 1.934 -0.249 -0.035 0.032 -0.016 27.5 -213.2 51.7 4.3
C 0.131 0.484 -0.093 0.013 -0.037 0.023 21.7 283.7 -116.1 6.4
Si 1.231 -0.731 -0.961 0.020 0.011 -0.032 -14.0 -62.8 154.7 3.0
C 2.539 0.223 -1.834 0.010 0.040 0.032 -75.6 -129.2 -174.2 5.7
C 0.196 -1.805 -2.063 -0.005 -0.007 0.032 53.8 125.2 -172.8 3.3
C 1.984 -1.836 0.410 0.008 0.005 0.035 27.0 -132.8 -307.9 5.6
N -0.903 0.220 0.725 0.016 -0.003 -0.019 -126.9 -230.2 155.9 2.2
H -2.968 -0.714 2.456 -0.046 0.001 0.014 1.8 49.6 7.2 0.0
H -4.094 0.407 3.292 0.004 0.000 -0.011 -87.3 48.4 61.5 0.5
H -3.107 2.340 2.299 -0.042 -0.011 -0.008 60.3 9.0 -40.2 1.2
H -1.194 3.491 0.671 -0.013 0.030 -0.028 -11.6 -95.8 21.6 1.7
H 0.830 2.467 -0.843 0.009 0.001 -0.008 -35.9 8.6 17.9 0.2
H 2.068 0.808 -2.637 -0.020 -0.029 -0.017 28.4 19.3 38.7 0.9
H 3.128 0.786 -1.174 -0.001 -0.012 0.022 70.4 92.8 69.8 -0.2
H 3.173 -0.511 -2.357 -0.024 0.001 0.020 1.1 24.6 21.3 -0.2
H 0.783 -2.545 -2.586 -0.041 0.009 -0.010 34.7 -28.8 -8.7 0.8
H -0.245 -1.170 -2.876 0.011 0.018 -0.003 18.3 -42.4 65.2 0.4
H -0.591 -2.319 -1.592 0.010 -0.002 -0.024 -100.3 -49.5 78.6 1.4
H 1.242 -2.345 0.973 0.029 0.011 0.011 -74.6 -45.9 49.3 1.1
H 2.590 -1.299 1.053 0.000 -0.037 -0.012 119.6 110.7 128.2 2.8
H 2.634 -2.640 -0.093 0.026 -0.035 -0.010 -82.7 99.3 69.9 3.2
H -1.213 -0.737 1.017 -0.035 -0.033 -0.010 61.2 147.5 -45.6 3.3

Sum of the work: 69.6 kJ/mol. Energy above the relaxed shape: 70.0 kJ/mol